Computed bond lengths and angles of C=C[C@@H]1CC[C@H]2[C@@H](C1)SCC[C@@]2(C=C)SC (isolated molecules, atoms numbered as in the SMILES, hydrogens last)

bond,length (Å)
C1=C2,1.332
C2-C3,1.496
C3-C4,1.527
C4-C5,1.534
C5-C6,1.536
C6-C7,1.533
C7-C8,1.540
C7-S9,1.817
S9-C10,1.806
C10-C11,1.523
C11-C12,1.534
C12-C13,1.509
C13=C14,1.333
C12-S15,1.843
S15-C16,1.800
C8-C3,1.537
C12-C6,1.547

angle,value (degrees)
C1-C2-C3,124.8
C2-C3-C4,111.8
C2-C3-C8,110.4
C4-C3-C8,109.1
C3-C4-C5,111.3
C4-C5-C6,112.8
C5-C6-C7,111.5
C5-C6-C12,114.5
C7-C6-C12,111.0
C6-C7-C8,111.5
C6-C7-S9,111.2
C8-C7-S9,109.9
C7-C8-C3,113.6
C7-S9-C10,96.7